## Enthalpies of homolysis, calculated (gas phase, 298.15 K, from a machine-learned potential, ±0.5 kcal/mol)

### SCCCCC1CC1

bond: radicals formed, enthalpy of homolysis (kcal/mol)
- C-H: SCCCCC1[CH]C1 + [H], 108.8
- C-H: SCCCC[C]1CC1 + [H], 105.9
- C-H: SCC[CH]CC1CC1 + [H], 98.9
- C-C: [CH2]CCCS + [CH]1CC1, 98.1
- C-H: SC[CH]CCC1CC1 + [H], 97.5
- C-H: SCCC[CH]C1CC1 + [H], 96.8
- C-H: S[CH]CCCC1CC1 + [H], 94.0
- C-C: [CH2]CS + [CH2]CC1CC1, 88.0
- S-H: [S]CCCCC1CC1 + [H], 86.6
- C-C: [CH2]CCS + [CH2]C1CC1, 86.0
- C-C: [CH2]S + [CH2]CCC1CC1, 83.0
- C-S: [SH] + [CH2]CCCC1CC1, 74.6

### N#CC1CCN(F)CC1

- C-C: [C]#N + FN1CC[CH]CC1, 119.3
- C-H: N#CC1[CH]CN(F)CC1 + [H], 101.9
- C-H: N#CC1C[CH]N(F)CC1 + [H], 96.5
- C-H: N#C[C]1CCN(F)CC1 + [H], 91.1
- F-N: N#CC1CC[N]CC1 + [F], 71.8

### C=CCC(O)CC1CC1

- C-H: [CH]=CCC(O)CC1CC1 + [H], 111.2
- C-H: C=CCC(O)CC1[CH]C1 + [H], 108.4
- C-H: C=[C]CC(O)CC1CC1 + [H], 107.4
- O-H: C=CCC([O])CC1CC1 + [H], 106.7
- C-H: C=CCC(O)C[C]1CC1 + [H], 105.6
- C-C: [CH]=C + [CH2]C(O)CC1CC1, 101.8
- C-C: [CH2]C(O)CC=C + [CH]1CC1, 99.2
- C-H: C=CCC(O)[CH]C1CC1 + [H], 98.3
- C-O: C=CC[CH]CC1CC1 + [OH], 97.2
- C-H: C=CC[C](O)CC1CC1 + [H], 93.8
- C-H: C=C[CH]C(O)CC1CC1 + [H], 87.0
- C-C: C=CC[CH]O + [CH2]C1CC1, 83.6
- C-C: [CH2]C=C + O[CH]CC1CC1, 72.3